Relaxed molecules: computed positions (Å); atoms in the order of the SMILES, hydrogens last

# C#CC[C@H]1C[C@H]1S

Bonds of each atom but hydrogen, with their lengths:
C1: C2 1.206, H8 1.060
C2: C1 1.206, C3 1.463
C3: C2 1.463, C4 1.510, H9 1.091, H10 1.090
C4: C3 1.510, C5 1.498, C6 1.507, H11 1.082
C5: C4 1.498, C6 1.510, H12 1.079, H13 1.080
C6: C4 1.507, C5 1.510, S7 1.779, H14 1.078
S7: C6 1.779, H15 1.340

Triple bond: C1#C2

atom x y z
C1 -2.670 0.876 0.968
C2 -1.881 0.113 0.468
C3 -0.894 -0.794 -0.117
C4 0.489 -0.546 0.436
C5 1.697 -0.885 -0.383
C6 1.355 0.560 -0.111
S7 0.841 1.546 -1.500
H8 -3.374 1.537 1.406
H9 -1.188 -1.826 0.080
H10 -0.884 -0.661 -1.199
H11 0.573 -0.686 1.506
H12 2.565 -1.297 0.108
H13 1.523 -1.238 -1.389
H14 1.978 1.075 0.603
H15 -0.130 2.226 -0.875

# CO[C@H]1C(=O)N[C@@H]1Br

Bonds of each atom but hydrogen, with their lengths:
C1: O2 1.423, H9 1.085, H10 1.093, H11 1.089
O2: C1 1.423, C3 1.387
C3: O2 1.387, C4 1.553, C7 1.543, H12 1.092
C4: C3 1.553, O5 1.199, N6 1.376
O5: C4 1.199
N6: C4 1.376, C7 1.434, H13 1.007
C7: C3 1.543, N6 1.434, Br8 1.950, H14 1.083
Br8: C7 1.950

Double bond: C4=O5

atom x y z
C1 -1.468 0.651 -1.521
O2 -0.622 1.023 -0.439
C3 -0.241 -0.078 0.314
C4 0.902 -0.949 -0.275
O5 1.067 -1.626 -1.251
N6 1.722 -0.594 0.771
C7 0.783 0.282 1.410
Br8 0.287 -0.243 3.221
H9 -1.727 1.568 -2.040
H10 -2.378 0.175 -1.146
H11 -0.957 -0.029 -2.201
H12 -1.092 -0.658 0.678
H13 2.664 -0.851 1.016
H14 1.058 1.328 1.463

# O=C(/C=C\O)OCCCO

Bonds of each atom but hydrogen, with their lengths:
O1: C2 1.232
C2: O1 1.232, C3 1.449, O6 1.330
C3: C2 1.449, C4 1.351, H11 1.076
C4: C3 1.351, O5 1.326, H12 1.081
O5: C4 1.326, H13 0.979
O6: C2 1.330, C7 1.445
C7: O6 1.445, C8 1.513, H14 1.087, H15 1.087
C8: C7 1.513, C9 1.520, H16 1.092, H17 1.093
C9: C8 1.520, O10 1.412, H18 1.088, H19 1.094
O10: C9 1.412, H20 0.963

Double bonds: O1=C2, C3=C4

atom x y z
O1 -0.023 1.252 0.553
C2 0.372 0.875 -0.551
C3 0.111 1.596 -1.780
C4 -0.603 2.742 -1.750
O5 -1.115 3.304 -0.664
O6 1.081 -0.235 -0.734
C7 1.427 -1.012 0.434
C8 0.449 -2.146 0.648
C9 -0.962 -1.690 0.984
O10 -1.010 -0.914 2.163
H11 0.492 1.214 -2.711
H12 -0.811 3.298 -2.653
H13 -0.869 2.729 0.089
H14 1.472 -0.354 1.298
H15 2.422 -1.393 0.219
H16 0.830 -2.750 1.474
H17 0.427 -2.778 -0.243
H18 -1.588 -2.563 1.157
H19 -1.394 -1.142 0.141
H20 -0.709 -0.031 1.923

# [N-]=[N+]=NC1CCCCC1

Bonds of each atom but hydrogen, with their lengths:
N1: N2 1.137
N2: N1 1.137, N3 1.231
N3: N2 1.231, C4 1.484
C4: N3 1.484, C5 1.523, C9 1.523, H10 1.090
C5: C4 1.523, C6 1.526, H11 1.096, H12 1.091
C6: C5 1.526, C7 1.525, H13 1.094, H14 1.090
C7: C6 1.525, C8 1.526, H15 1.093, H16 1.091
C8: C7 1.526, C9 1.525, H17 1.090, H18 1.094
C9: C4 1.523, C8 1.525, H19 1.091, H20 1.095

Double bonds: N1=N2, N2=N3

atom x y z
N1 -3.015 -0.321 2.229
N2 -2.342 -0.933 1.547
N3 -1.685 -1.696 0.838
C4 -0.549 -1.047 0.138
C5 -1.025 0.034 -0.824
C6 0.154 0.665 -1.559
C7 1.182 1.218 -0.578
C8 1.654 0.131 0.383
C9 0.477 -0.498 1.121
H10 -0.099 -1.860 -0.431
H11 -1.551 0.807 -0.252
H12 -1.742 -0.393 -1.526
H13 0.630 -0.090 -2.192
H14 -0.204 1.452 -2.223
H15 0.731 2.032 -0.005
H16 2.031 1.640 -1.118
H17 2.366 0.538 1.101
H18 2.181 -0.644 -0.182
H19 0.811 -1.298 1.783
H20 -0.006 0.261 1.746